Calculated reaction enthalpies from bond strengths (gas phase, 298.15 K, bond dissociation enthalpies in kcal/mol, ±0.5 kcal/mol)

O=C(O)c1cncnn1 + O (water) -> OO (hydrogen peroxide) + O=Cc1cncnn1
Broken: O-C in O=C(O)c1cncnn1 112.3, O-H in O (water) 118.6
Formed: O-O in OO (hydrogen peroxide) 50.1, C-H in O=Cc1cncnn1 93.9
ΔH = 230.9 - 144.0 = 86.9 kcal/mol